Calculated geometry and vibrations (isolated molecules, Å, at the energy minimum)

O=C(O)/N=C\C=C/C(F)(F)F, C5H4F3NO2:

Frequencies (harmonic, cm-1): 28, 44, 46, 110, 130, 211, 297, 316, 420, 464, 528, 550, 569, 582, 619, 674, 737, 774, 838, 854, 892, 977, 997, 1083, 1185, 1190, 1211, 1250, 1302, 1376, 1413, 1466, 1672, 1712, 1803, 3170, 3191, 3220, 3787
Zero-point energy: 59.6 kcal/mol
Entropy at 298.15 K (vibrations below 60 cm^-1 counted as 60): 428.0 J/(mol K)
Rotational constants (GHz): 3.043, 0.459, 0.452

15
O=C(O)/N=C\C=C/C(F)(F)F
O 1.8647 -1.2086 -2.1907
H -2.3989 -0.8736 0.3564
F -2.6406 -0.2325 2.6897
C -0.4341 -0.3026 -0.1484
H -0.5345 -0.6787 -1.1579
F -0.5155 -0.5525 2.8346
N 1.8448 0.4399 -0.5721
C -1.4715 0.0415 2.1101
O 1.6908 0.9635 -2.7530
C 0.8521 0.2963 0.2159
H 1.7289 0.5647 -3.6305
C -1.4742 -0.4220 0.6824
H 0.9826 0.6534 1.2308
F -1.2723 1.3617 2.2119
C 1.7778 -0.0507 -1.8791

O=C(O)/N=C\C=C\C(F)(F)F, C5H4F3NO2:

Frequencies (harmonic, cm-1): 30, 36, 76, 105, 143, 179, 301, 317, 371, 429, 513, 554, 572, 586, 628, 677, 687, 843, 858, 882, 896, 979, 999, 1127, 1189, 1190, 1201, 1300, 1324, 1338, 1372, 1436, 1689, 1725, 1806, 3132, 3194, 3201, 3784
Zero-point energy: 59.6 kcal/mol
Entropy at 298.15 K (vibrations below 60 cm^-1 counted as 60): 428.9 J/(mol K)
Rotational constants (GHz): 2.494, 0.449, 0.435

15
O=C(O)/N=C\C=C\C(F)(F)F
C -1.2562 -1.5357 -1.7632
C -0.0057 0.0495 -0.3152
C -0.5911 -0.2289 -1.4804
N 1.1912 1.7391 0.9802
O 0.4509 1.2176 3.0395
H 0.6118 2.0494 -0.9240
H -0.6189 0.4809 -2.2964
O 2.0840 -0.0458 2.1425
H 0.6246 0.6196 3.7767
F -2.5393 -1.3511 -2.0952
C 0.6281 1.3483 -0.0938
F -1.2238 -2.3644 -0.7211
H 0.0161 -0.6827 0.4808
C 1.2973 0.8591 2.0625
F -0.6689 -2.1549 -2.7929

O=C(O)/N=C/C=C/F, C4H4FNO2:

Frequencies (harmonic, cm-1): 42, 106, 111, 226, 293, 352, 373, 527, 596, 614, 701, 785, 871, 944, 957, 1045, 1181, 1184, 1222, 1264, 1343, 1355, 1399, 1664, 1704, 1842, 3082, 3212, 3220, 3794
Zero-point energy: 51.5 kcal/mol
Entropy at 298.15 K (vibrations below 60 cm^-1 counted as 60): 369.0 J/(mol K)
Rotational constants (GHz): 9.360, 0.726, 0.673

12
O=C(O)/N=C/C=C/F
H 1.2339 -0.0506 0.1853
O -0.7603 2.7958 1.5874
C 0.0933 1.8630 1.1575
H -1.6349 2.5366 1.2764
C 0.1621 -0.0789 -0.0206
H 1.5314 -2.1439 -1.0466
C 0.4650 -2.1248 -1.2219
O 1.2676 1.9101 1.3872
N -0.6005 0.8535 0.4164
C -0.3679 -1.1790 -0.7883
F 0.0362 -3.1607 -1.9323
H -1.4258 -1.2209 -1.0004